Calculated isomers of C4H11N (isolated molecules, 298.15 K, from a machine-learned potential, ±1 kJ/mol):

isomer: enthalpy above the lowest of these (kJ/mol)
CC(C)(C)N: 0
CC[C@H](C)N: 15